# Conformers of ClN1CC[C@H](Cc2ccccc2)C1, computed (gas phase, atoms numbered as in the SMILES, hydrogens last, ±0.4 kJ/mol)

conformer: shape, energy above the lowest (kJ/mol)
1: C4-C5-C6-C7 -177°; C5-C6-C7-C8 -75°, 0.00
2: C4-C5-C6-C7 64°; C5-C6-C7-C8 -109°, 0.75
3: C4-C5-C6-C7 -177°; C5-C6-C7-C8 -74°, 2.74
4: C4-C5-C6-C7 65°; C5-C6-C7-C8 -110°, 3.53
5: C4-C5-C6-C7 -58°; C5-C6-C7-C8 93°, 3.73